# Conformers, calculated (gas phase, atoms numbered as in the SMILES, hydrogens last, machine-learned potential, ±0.004 eV)

## COC(=O)/C=N/OC(=O)Cc1ccc(OC)cc1

conformer,shape,ΔE (eV)
1,C1-O2-C3-O4 0°; O2-C3-C5-N6 -176°; C5-N6-O7-C8 176°; N6-O7-C8-O9 179°; O7-C8-C10-C11 -76°,0.000
2,C1-O2-C3-O4 0°; O2-C3-C5-N6 -2°; C5-N6-O7-C8 177°; N6-O7-C8-O9 1°; O7-C8-C10-C11 84°,0.034
3,C1-O2-C3-O4 -1°; O2-C3-C5-N6 -4°; C5-N6-O7-C8 177°; N6-O7-C8-O9 1°; O7-C8-C10-C11 80°,0.036
4,C1-O2-C3-O4 0°; O2-C3-C5-N6 2°; C5-N6-O7-C8 -176°; N6-O7-C8-O9 5°; O7-C8-C10-C11 -150°,0.060
5,C1-O2-C3-O4 1°; O2-C3-C5-N6 5°; C5-N6-O7-C8 -176°; N6-O7-C8-O9 1°; O7-C8-C10-C11 170°,0.064

## COC(=O)/C=N\OC(=O)Cc1ccc(OC)cc1

conformer,shape,ΔE (eV)
1,C1-O2-C3-O4 3°; O2-C3-C5-N6 74°; C5-N6-O7-C8 -153°; N6-O7-C8-O9 8°; O7-C8-C10-C11 -49°,0.000
2,C1-O2-C3-O4 0°; O2-C3-C5-N6 172°; C5-N6-O7-C8 175°; N6-O7-C8-O9 1°; O7-C8-C10-C11 76°,0.018
3,C1-O2-C3-O4 1°; O2-C3-C5-N6 169°; C5-N6-O7-C8 -172°; N6-O7-C8-O9 0°; O7-C8-C10-C11 -72°,0.020
4,C1-O2-C3-O4 1°; O2-C3-C5-N6 174°; C5-N6-O7-C8 -174°; N6-O7-C8-O9 -1°; O7-C8-C10-C11 -72°,0.024
5,C1-O2-C3-O4 4°; O2-C3-C5-N6 71°; C5-N6-O7-C8 -176°; N6-O7-C8-O9 -178°; O7-C8-C10-C11 78°,0.068

## COC(=O)/C=N/OC(=O)Cc1ccncc1

conformer,shape,ΔE (eV)
1,C1-O2-C3-O4 0°; O2-C3-C5-N6 4°; C5-N6-O7-C8 176°; N6-O7-C8-O9 179°; O7-C8-C10-C11 -77°,0.000
2,C1-O2-C3-O4 0°; O2-C3-C5-N6 0°; C5-N6-O7-C8 -174°; N6-O7-C8-O9 -178°; O7-C8-C10-C11 74°,0.001
3,C1-O2-C3-O4 0°; O2-C3-C5-N6 0°; C5-N6-O7-C8 177°; N6-O7-C8-O9 1°; O7-C8-C10-C11 85°,0.044
4,C1-O2-C3-O4 -1°; O2-C3-C5-N6 -1°; C5-N6-O7-C8 177°; N6-O7-C8-O9 2°; O7-C8-C10-C11 81°,0.045
5,C1-O2-C3-O4 0°; O2-C3-C5-N6 -3°; C5-N6-O7-C8 179°; N6-O7-C8-O9 -179°; O7-C8-C10-C11 -180°,0.050

## COC(=O)/C=N/OC(C)=O

conformer,shape,ΔE (eV)
1,C1-O2-C3-O4 0°; O2-C3-C5-N6 0°; C5-N6-O7-C8 -180°; N6-O7-C8-C9 0°,0.000
2,C1-O2-C3-O4 0°; O2-C3-C5-N6 -179°; C5-N6-O7-C8 -180°; N6-O7-C8-C9 0°,0.016
3,C1-O2-C3-O4 0°; O2-C3-C5-N6 0°; C5-N6-O7-C8 -180°; N6-O7-C8-C9 -180°,0.017
4,C1-O2-C3-O4 1°; O2-C3-C5-N6 7°; C5-N6-O7-C8 -174°; N6-O7-C8-C9 -175°,0.022

## COC(=O)CC(=O)O/N=C/C(=O)O

conformer,shape,ΔE (eV)
1,C1-O2-C3-O4 2°; O2-C3-C5-C6 46°; C3-C5-C6-O7 -126°; C5-C6-O8-N9 -7°; C6-O8-N9-C10 179°; hydrogen bond O13-H···N9 2.18 Å; hydrogen bond O13-H···O4 2.16 Å,0.000
2,C1-O2-C3-O4 0°; O2-C3-C5-C6 -179°; C3-C5-C6-O7 102°; C5-C6-O8-N9 177°; C6-O8-N9-C10 -176°; hydrogen bond O13-H···N9 2.08 Å,0.039
3,C1-O2-C3-O4 -1°; O2-C3-C5-C6 -163°; C3-C5-C6-O7 -117°; C5-C6-O8-N9 -1°; C6-O8-N9-C10 -176°,0.040
4,C1-O2-C3-O4 4°; O2-C3-C5-C6 75°; C3-C5-C6-O7 12°; C5-C6-O8-N9 -177°; C6-O8-N9-C10 -178°; hydrogen bond O13-H···N9 2.08 Å,0.054
5,C1-O2-C3-O4 1°; O2-C3-C5-C6 19°; C3-C5-C6-O7 87°; C5-C6-O8-N9 176°; C6-O8-N9-C10 -179°; hydrogen bond O13-H···N9 2.08 Å,0.058

## COC(=O)CC(=O)O/N=C\C(=O)O

conformer,shape,ΔE (eV)
1,C1-O2-C3-O4 -1°; O2-C3-C5-C6 153°; C3-C5-C6-O7 -110°; C5-C6-O8-N9 -178°; C6-O8-N9-C10 158°; hydrogen bond O13-H···O4 1.96 Å,0.000
2,C1-O2-C3-O4 1°; O2-C3-C5-C6 -157°; C3-C5-C6-O7 111°; C5-C6-O8-N9 177°; C6-O8-N9-C10 -158°; hydrogen bond O13-H···O4 1.95 Å,0.000
3,C1-O2-C3-O4 0°; O2-C3-C5-C6 170°; C3-C5-C6-O7 112°; C5-C6-O8-N9 -1°; C6-O8-N9-C10 173°,0.051
4,C1-O2-C3-O4 -1°; O2-C3-C5-C6 -25°; C3-C5-C6-O7 117°; C5-C6-O8-N9 3°; C6-O8-N9-C10 -178°,0.120